## Computed vibrations (isolated molecules, harmonic)

### O=Cc1cocc1Cl, C5H3ClO2

Vibrational wavenumbers, cm⁻¹: 119, 144, 203, 276, 282, 478, 532, 610, 628, 773, 776, 841, 894, 1014, 1074, 1102, 1196, 1239, 1304, 1372, 1448, 1560, 1613, 1747, 2977, 3294, 3302
Zero-point energy: 44.0 kcal/mol
Entropy at 298.15 K (vibrations below 60 cm^-1 counted as 60): 350.6 J/(mol K)
Rotational constants (GHz): 2.299, 1.595, 0.942

### O=[N+]([O-])c1cocc1-c1ccccc1, C10H7NO3

Vibrational wavenumbers, cm⁻¹: 36, 47, 88, 128, 199, 204, 304, 314, 378, 411, 452, 515, 595, 609, 623, 657, 693, 707, 754, 769, 808, 833, 848, 857, 888, 934, 988, 1007, 1009, 1021, 1056, 1083, 1101, 1174, 1184, 1202, 1219, 1241, 1311, 1329, 1354, 1391, 1432, 1482, 1526, 1572, 1584, 1623, 1637, 1663, 3181, 3188, 3197, 3205, 3213, 3289, 3308
Zero-point energy: 96.4 kcal/mol
Entropy at 298.15 K (vibrations below 60 cm^-1 counted as 60): 434.2 J/(mol K)
Rotational constants (GHz): 1.285, 0.512, 0.393

### OCc1cocc1S, C5H6O2S

Vibrational wavenumbers, cm⁻¹: 88, 145, 197, 221, 242, 343, 364, 420, 504, 608, 648, 727, 776, 817, 885, 962, 972, 1044, 1074, 1114, 1180, 1206, 1254, 1299, 1356, 1404, 1428, 1511, 1565, 1638, 2690, 3038, 3105, 3274, 3290, 3830
Zero-point energy: 64.6 kcal/mol
Entropy at 298.15 K (vibrations below 60 cm^-1 counted as 60): 367.6 J/(mol K)
Rotational constants (GHz): 2.049, 1.773, 1.011